## Bond dissociation enthalpy by substituent (calculated, gas phase, 298.15 K, ±0.02 eV)

substituent    molecule                     product                               bond dissociation enthalpy (eV)
isopropenyl    C=C(C)COC(=O)OCS(C)(=O)=O    [CH2]C(=C)C + CS(=O)(=O)COC([O])=O    3.405
H              COC(=O)OCS(C)(=O)=O          [CH3] + CS(=O)(=O)COC([O])=O          3.908
amino          CS(=O)(=O)COC(=O)OCN         CS(=O)(=O)COC([O])=O + [CH2]N         3.918
cyclobutyl     CS(=O)(=O)COC(=O)OCC1CCC1    CS(=O)(=O)COC([O])=O + [CH2]C1CCC1    3.968
cyanomethyl    CS(=O)(=O)COC(=O)OCCC#N      CS(=O)(=O)COC([O])=O + [CH2]CC#N      4.000
methyl         CCOC(=O)OCS(C)(=O)=O         [CH2]C + CS(=O)(=O)COC([O])=O         4.011
tert-butyl     CC(C)(C)COC(=O)OCS(C)(=O)=O  [CH2]C(C)(C)C + CS(=O)(=O)COC([O])=O  4.066
hydroxymethyl  CS(=O)(=O)COC(=O)OCCO        CS(=O)(=O)COC([O])=O + [CH2]CO        4.090